**Electron affinities of radicals, calculated (gas phase, 298.15 K, ±0.5 kcal/mol)**

radical	anion	electron affinity (kcal/mol)
N#C[C]1CC(=O)N(Cc2ccccc2)C1	N#C[C-]1CC(=O)N(Cc2ccccc2)C1	40.9
N#CC1[CH]C(=O)N(Cc2ccccc2)C1	N#CC1[CH-]C(=O)N(Cc2ccccc2)C1	53.2
N[CH]S(=O)(=O)NCO	N[CH-]S(=O)(=O)NCO	41.9
NCS(=O)(=O)[N]CO	NCS(=O)(=O)[N-]CO	79.8
NCS(=O)(=O)NC[O]	NCS(=O)(=O)NC[O-]	75.8
[NH]c1cccc(OCC=O)c1	[NH-]c1cccc(OCC=O)c1	44.0
Nc1cccc(O[CH]C=O)c1	Nc1cccc(O[CH-]C=O)c1	43.8